# Isomers of C11H9F3O (computed, isolated molecules, 298.15 K, machine-learned potential, ±1 kJ/mol)

isomer	enthalpy above the lowest of these (kJ/mol)
O=CC/C=C/c1ccc(C(F)(F)F)cc1	0.0
O=CC/C=C\c1ccc(C(F)(F)F)cc1	7.3